Computed reaction energies (gas phase, 298.15 K, ±3 kJ/mol)

{"reaction": "O=[N+]([O-])C1CSC1F + 3 hydrogen, [H][H] ⇌ NC1CSC1F + 2 water, O", "heat_of_reaction_kj_per_mol": -455.6, "gibbs_energy_of_reaction_kj_per_mol": -440.2, "log10_k": 77.1}
{"reaction": "O=[N+]([O-])C1CSC1F + hydrogen peroxide, OO ⇌ O=[N+]([O-])C1CS(=O)C1F + water, O", "heat_of_reaction_kj_per_mol": -203.8, "gibbs_energy_of_reaction_kj_per_mol": -197.8, "log10_k": 34.7}
{"reaction": "O=[N+]([O-])C1CSC1F + chlorine, ClCl ⇌ O=[N+]([O-])C1C(F)SC1Cl + hydrogen chloride, Cl", "heat_of_reaction_kj_per_mol": -111.0, "gibbs_energy_of_reaction_kj_per_mol": -108.5, "log10_k": 19.0}
{"reaction": "O=[N+]([O-])C1CSC1F + chlorine, ClCl ⇌ O=[N+]([O-])C1CSC1(F)Cl + hydrogen chloride, Cl", "heat_of_reaction_kj_per_mol": -114.4, "gibbs_energy_of_reaction_kj_per_mol": -110.3, "log10_k": 19.3}